# Heats of reaction, calculated (isolated molecules, 298.15 K, ±0.6 kcal/mol)

reaction	reaction enthalpy (kcal/mol)
Oc1cc(S)ccn1 + nitric acid, O[N+](=O)[O-] -> O=[N+]([O-])c1c(S)ccnc1O + water, O	-24.9
Oc1cc(S)ccn1 + chlorine, ClCl -> Oc1nccc(S)c1Cl + hydrogen chloride, Cl	-27.2
C#CCCP[Si](C)(C)C + methane, C -> ethylacetylene, C#CCC + CP[Si](C)(C)C	2.0
C#CCCP[Si](C)(C)C + hydrogen, [H][H] -> C=CCCP[Si](C)(C)C	-39.9